Conformers (computed, isolated molecules, atoms numbered as in the SMILES, hydrogens last, ±0.1 kcal/mol):

O=[N+]([O-])c1ccc([C@H]2N[C@@H]2CCO)cc1

| conformer | shape | ΔE (kcal/mol) |
| --- | --- | --- |
| 1 | O1-N2-C4-C5 1°; C6-C7-C8-N9 -14°; N9-C10-C11-C12 77°; C10-C11-C12-O13 -62°; C11-C12-O13-H25 69° | 0.00 |
| 2 | O1-N2-C4-C5 -1°; C6-C7-C8-N9 -13°; N9-C10-C11-C12 70°; C10-C11-C12-O13 -71°; C11-C12-O13-H25 170° | 0.45 |
| 3 | O1-N2-C4-C5 0°; C6-C7-C8-N9 -13°; N9-C10-C11-C12 -161°; C10-C11-C12-O13 62°; C11-C12-O13-H25 -67° | 0.50 |
| 4 | O1-N2-C4-C5 180°; C6-C7-C8-N9 -123°; N9-C10-C11-C12 -28°; C10-C11-C12-O13 68°; C11-C12-O13-H25 -57°; hydrogen bond O13-H···N9 2.03 Å | 0.99 |
| 5 | O1-N2-C4-C5 179°; C6-C7-C8-N9 179°; N9-C10-C11-C12 -159°; C10-C11-C12-O13 64°; C11-C12-O13-H25 77° | 1.48 |

O=[N+]([O-])c1ccc([C@H]2N[C@@H]2CCl)cc1

| conformer | shape | ΔE (kcal/mol) |
| --- | --- | --- |
| 1 | O1-N2-C4-C5 -179°; C6-C7-C8-N9 -13°; N9-C10-C11-Cl12 -39° | 0.00 |
| 2 | O1-N2-C4-C5 2°; C6-C7-C8-N9 171°; N9-C10-C11-Cl12 -157° | 1.04 |
| 3 | O1-N2-C4-C5 1°; C6-C7-C8-N9 -126°; N9-C10-C11-Cl12 -155° | 2.07 |
| 4 | O1-N2-C4-C5 180°; C6-C7-C8-N9 60°; N9-C10-C11-Cl12 85° | 3.14 |
| 5 | O1-N2-C4-C5 -180°; C6-C7-C8-N9 -124°; N9-C10-C11-Cl12 -45° | 4.60 |